**Computed conformers (isolated molecules, atoms numbered as in the SMILES, hydrogens last, from a machine-learned potential, ±0.1 kcal/mol)**

**CC#CCO[SiH2][SiH3]**

conformer  shape                                   ΔE (kcal/mol)
1          C3-C4-O5-Si6 60°; C4-O5-Si6-Si7 -68°    0.00
2          C3-C4-O5-Si6 -63°; C4-O5-Si6-Si7 69°    0.00
3          C3-C4-O5-Si6 -52°; C4-O5-Si6-Si7 -166°  0.90
4          C3-C4-O5-Si6 -47°; C4-O5-Si6-Si7 -48°   1.00
5          C3-C4-O5-Si6 180°; C4-O5-Si6-Si7 -180°  1.96

17
CC#CCO[SiH2][SiH3] conformer 1, 0.00 kcal/mol
C -2.5813 0.8561 -0.6835
C -1.3102 1.1049 -0.0128
C -0.2538 1.2948 0.5389
C 1.0447 1.4719 1.1946
O 1.6624 0.2373 1.5141
Si 2.0533 -0.8795 0.3667
Si 0.2311 -1.9042 -0.6804
H -2.8425 -0.1984 -0.6113
H -2.5199 1.1210 -1.7372
H -3.3789 1.4381 -0.2262
H 1.7005 2.0628 0.5493
H 0.9183 2.0150 2.1291
H 2.9028 -0.2451 -0.6714
H 2.8431 -1.8932 1.0875
H -0.8831 -2.1346 0.2629
H 0.6841 -3.2206 -1.1886
H -0.2704 -1.1262 -1.8317

17
CC#CCO[SiH2][SiH3] conformer 2, 0.00 kcal/mol
C 1.2846 2.3298 -0.9877
C 0.0955 1.4924 -0.8798
C -0.8790 0.7874 -0.7824
C -2.0443 -0.0889 -0.6352
O -2.0038 -0.8504 0.5593
Si -0.8151 -1.9518 0.8611
Si 1.2984 -1.0227 1.2300
H 2.1114 1.8774 -0.4417
H 1.1013 3.3198 -0.5747
H 1.5839 2.4396 -2.0283
H -2.9541 0.5076 -0.6009
H -2.1115 -0.7532 -1.5015
H -1.2655 -2.6677 2.0675
H -0.7299 -2.9060 -0.2721
H 1.2068 0.2324 2.0048
H 2.0204 -0.7537 -0.0306
H 2.1009 -1.9919 2.0123

17
CC#CCO[SiH2][SiH3] conformer 3, 0.90 kcal/mol
C 2.1179 -2.4332 -1.6830
C 1.8775 -1.3213 -0.7697
C 1.6738 -0.4030 -0.0146
C 1.3724 0.7166 0.8788
O -0.0067 0.8012 1.2098
Si -1.1951 0.8217 0.0683
Si -3.1197 1.5062 1.1786
H 1.1762 -2.9036 -1.9600
H 2.7506 -3.1861 -1.2174
H 2.6066 -2.0874 -2.5915
H 1.9161 0.6051 1.8149
H 1.6945 1.6503 0.4112
H -0.8325 1.7690 -1.0138
H -1.3899 -0.5049 -0.5558
H -2.9401 2.8606 1.7401
H -3.4483 0.5729 2.2751
H -4.2533 1.5359 0.2289

17
CC#CCO[SiH2][SiH3] conformer 4, 1.00 kcal/mol
C 1.2932 2.6645 1.0389
C 0.1954 1.8749 0.4925
C -0.7161 1.2246 0.0433
C -1.7826 0.3686 -0.4790
O -1.9015 -0.8560 0.2280
Si -0.6031 -1.8057 0.5891
Si 0.7863 -2.1390 -1.2616
H 1.9124 2.0505 1.6905
H 0.9140 3.5028 1.6198
H 1.9212 3.0549 0.2406
H -2.7427 0.8750 -0.4004
H -1.5974 0.1669 -1.5376
H 0.2000 -1.2429 1.6960
H -1.1855 -3.0838 1.0353
H 0.1020 -2.9269 -2.3093
H 1.9947 -2.8770 -0.8333
H 1.2097 -0.8516 -1.8528

**CC#CCO[SiH2]c1ccco1**

conformer  shape                                                   ΔE (kcal/mol)
1          C3-C4-O5-Si6 -73°; C4-O5-Si6-C7 59°; O5-Si6-C7-C8 85°   0.00
2          C3-C4-O5-Si6 57°; C4-O5-Si6-C7 50°; O5-Si6-C7-C8 103°   0.08
3          C3-C4-O5-Si6 56°; C4-O5-Si6-C7 50°; O5-Si6-C7-C8 103°   0.09
4          C3-C4-O5-Si6 170°; C4-O5-Si6-C7 62°; O5-Si6-C7-C8 107°  0.99
5          C3-C4-O5-Si6 172°; C4-O5-Si6-C7 63°; O5-Si6-C7-C8 104°  0.99

**CC#C[SiH2]OC**

conformer  shape              ΔE (kcal/mol)
1          C3-Si4-O5-C6 58°   0.00
2          C3-Si4-O5-C6 180°  1.03

14
CC#C[SiH2]OC conformer 1, 0.00 kcal/mol
C -2.4335 -1.8535 0.2607
C -1.4951 -0.7433 0.3677
C -0.7157 0.1833 0.4658
Si 0.4449 1.5743 0.6237
O 1.9808 1.0918 0.3596
C 2.3649 0.4857 -0.8624
H -2.0264 -2.6382 -0.3739
H -3.3747 -1.5181 -0.1705
H -2.6359 -2.2772 1.2424
H 0.4104 2.1155 1.9865
H 0.0510 2.6019 -0.3604
H 1.8158 -0.4428 -1.0260
H 3.4268 0.2645 -0.8077
H 2.1868 1.1559 -1.7057

14
CC#C[SiH2]OC conformer 2, 1.03 kcal/mol
C -1.2436 3.2868 -0.4796
C -0.8605 1.8815 -0.4551
C -0.5349 0.7124 -0.4271
Si -0.0771 -1.0356 -0.4262
O 0.9819 -1.2737 0.7946
C 1.5138 -2.5630 1.0434
H -1.0579 3.7165 -1.4620
H -2.3007 3.3996 -0.2481
H -0.6699 3.8488 0.2547
H -1.2765 -1.8753 -0.2340
H 0.5416 -1.3993 -1.7168
H 0.7241 -3.2723 1.2989
H 2.0592 -2.9395 0.1756
H 2.2004 -2.4869 1.8815